Bonds broken and formed (computed, isolated molecules, 298.15 K, bond dissociation enthalpies in kcal/mol, from a machine-learned potential, ±0.5 kcal/mol)

Fc1ncccn1 + methane (C) → Cc1ncccn1 + hydrogen fluoride (F)
Broken: C-F in Fc1ncccn1 129.4, C-H in methane (C) 104.7
Formed: C-C in Cc1ncccn1 102.6, F-H in hydrogen fluoride (F) 136.3
ΔH = 234.1 - 238.9 = -4.8 kcal/mol